## Calculated conformers of FC/C=C/OCc1ccncc1 (isolated molecules, atoms numbered as in the SMILES, hydrogens last, ±0.004 eV)

conformer	shape	energy above the lowest (eV)
1	F1-C2-C3-C4 111°; C3-C4-O5-C6 3°; C4-O5-C6-C7 -74°; O5-C6-C7-C8 -31°	0.000
2	F1-C2-C3-C4 -112°; C3-C4-O5-C6 -1°; C4-O5-C6-C7 180°; O5-C6-C7-C8 -175°	0.001
3	F1-C2-C3-C4 2°; C3-C4-O5-C6 3°; C4-O5-C6-C7 -74°; O5-C6-C7-C8 -26°	0.063
4	F1-C2-C3-C4 0°; C3-C4-O5-C6 0°; C4-O5-C6-C7 179°; O5-C6-C7-C8 -3°	0.067
5	F1-C2-C3-C4 -113°; C3-C4-O5-C6 -177°; C4-O5-C6-C7 72°; O5-C6-C7-C8 23°	0.069